**Geometry, computed (isolated molecules, Å, at the energy minimum)**

41
C14H21F3O3
H 2.33 -0.27 -3.56
O -2.84 -0.24 0.81
C 1.37 0.23 -3.72
H 1.03 -2.51 -3.78
C -0.82 -1.46 -0.92
C -2.35 1.82 2.37
H 1.43 1.21 -3.24
C 0.29 0.38 -0.72
C 0.12 -1.93 -3.90
H 1.21 1.98 0.34
F -0.57 1.34 4.43
H 1.29 -1.41 -1.49
H 2.09 -0.88 2.58
C -1.88 1.50 4.64
C -0.50 -0.54 0.27
H -0.71 -2.53 -3.53
H -2.02 2.83 2.56
H -0.71 -0.05 -3.32
H -0.04 -1.78 -4.97
C 0.40 -1.22 1.32
C 0.23 -0.60 -3.17
H 2.80 -0.61 0.20
H -1.76 -1.20 -1.39
H 2.14 1.43 -1.04
H -0.81 -2.53 -0.72
H -3.27 1.78 1.81
O -2.63 1.14 3.59
C 2.36 0.23 0.75
F -2.24 0.76 5.67
C -1.69 0.10 0.91
O -1.31 1.18 1.67
H -0.22 -1.63 2.12
H -0.40 1.10 -1.16
H 1.26 0.39 -4.79
H 3.18 0.82 1.15
H 1.04 0.52 2.43
C 0.38 -0.84 -1.68
C 1.49 -0.31 1.88
F -2.05 2.79 4.96
H 0.88 -2.07 0.83
C 1.53 1.09 -0.20
SMILES: CC(C)[C@@H]1C[C@@]2(C(=O)OCOC(F)(F)F)CCCC[C@@H]12

41
C14H21F3O3
H 0.39 -1.64 2.18
C -0.47 1.13 0.36
O -3.18 0.96 -0.86
C 2.52 0.67 -0.43
C -2.72 1.74 0.24
H 1.37 2.92 1.01
H -1.62 -2.68 -2.22
H -0.61 -0.59 -1.36
O -0.25 1.83 -0.60
H 3.35 0.17 -0.93
H 0.30 1.68 2.85
C -0.03 -1.16 1.30
H 0.32 -1.62 -3.42
H -0.49 -3.64 -1.27
C 0.89 -1.60 -2.49
C -0.04 -1.52 -1.29
F -5.25 0.60 -0.11
H 3.60 2.46 0.17
H 1.57 -0.75 -2.53
H 1.94 1.20 -1.18
C 3.06 1.64 0.65
H -1.71 -2.65 -0.46
H 2.48 2.82 2.35
H 3.79 1.09 1.25
F -4.40 -0.61 -1.68
C 1.99 2.23 1.58
H -1.11 -1.29 1.28
H 1.49 -2.51 -2.45
O -1.71 1.07 0.93
C 1.67 -0.31 0.35
C -1.02 -2.69 -1.30
H 1.65 0.55 2.93
H 2.33 -0.71 1.13
H -2.35 2.66 -0.20
H -3.52 1.91 0.95
C 1.07 1.18 2.26
H 1.30 -2.49 0.06
C -4.12 0.04 -0.57
F -3.72 -0.84 0.35
C 0.77 -1.54 0.01
C 0.51 0.29 1.15
SMILES: CC(C)[C@@H]1C[C@@]2(C(=O)OCOC(F)(F)F)CCCC[C@H]12

41
C14H21F3O3
F 2.80 4.77 -0.62
H -0.79 -3.66 -2.98
H -0.44 -2.34 0.94
C -0.62 0.12 0.01
H 1.30 -2.27 0.57
H -1.83 -0.04 3.84
H -1.99 -1.50 -3.65
C 2.36 3.61 -1.13
H -1.82 -2.20 -1.27
H -3.43 0.46 2.02
C -0.06 -1.08 -0.81
H 2.70 3.35 1.31
O 2.74 -0.23 0.72
C -1.58 -0.32 2.82
F 1.04 3.59 -0.95
H -1.92 -0.09 -2.59
H -2.40 -1.06 0.38
O 2.98 2.55 -0.58
C -0.93 -1.85 -1.79
C 0.36 -1.73 0.53
C -0.17 -3.07 -2.30
H 0.50 -0.80 3.25
H -1.85 -1.37 2.70
C -2.09 -0.01 0.40
H -2.70 0.51 -0.33
H 0.14 -3.72 -1.48
C 1.70 0.32 0.95
H -0.43 1.12 -0.39
C -2.36 0.51 1.81
H -0.48 -0.59 -3.49
C -0.08 -0.12 2.61
C -1.36 -0.96 -2.94
H 0.73 -2.76 -2.83
H -2.07 1.56 1.89
C 2.80 2.39 0.82
C 0.35 -0.32 1.16
H 3.66 1.83 1.16
F 2.61 3.60 -2.42
O 1.61 1.68 1.09
H 0.84 -0.75 -1.34
H 0.17 0.89 2.91
SMILES: CC(C)[C@@H]1C[C@]2(C(=O)OCOC(F)(F)F)CCCC[C@H]12

26
C10H13NOS
C 0.41 0.03 -1.28
H -3.54 -2.89 -1.95
C -1.63 -3.13 -0.88
H 1.32 -0.33 -0.81
C -0.49 2.29 -1.23
C 1.17 -0.29 2.36
H 2.35 1.98 0.42
S -2.09 -0.94 -2.12
C 1.01 0.81 1.62
C 2.07 1.85 1.47
H -0.86 3.08 -0.56
H -0.73 1.99 1.23
H 2.97 1.59 2.04
H -0.98 0.24 1.08
C -0.58 -1.09 -1.30
C -0.48 -2.31 -0.68
H 0.64 0.37 -2.29
H 0.38 -1.03 2.44
N -0.07 1.19 -0.55
H 2.08 -0.47 2.91
H 0.38 -2.60 -0.11
H 1.71 2.82 1.82
O -0.45 2.42 -2.44
H -1.74 -4.12 -0.48
C -0.28 1.06 0.88
C -2.58 -2.51 -1.64
SMILES: C=C(C)CN(C=O)Cc1cccs1

15
C2H8O2S2Si
H -2.70 -0.83 0.19
S -0.59 -0.36 -0.75
H 0.03 -0.11 1.50
S 3.17 0.19 0.58
Si 1.51 1.49 0.34
O 0.53 -1.19 -1.12
H -0.92 1.27 0.89
H 1.45 2.11 -0.99
C -1.88 -1.43 -0.18
C -0.12 0.57 0.66
H 2.70 -0.67 -0.34
H -2.19 -2.01 -1.05
H 1.65 2.52 1.39
O -1.16 0.53 -1.71
H -1.48 -2.09 0.59
SMILES: CS(=O)(=O)C[SiH2]S

29
C11H15NOS
C 0.27 2.02 0.79
C -2.37 -1.57 -0.52
H 4.34 -0.82 0.75
H -2.36 1.33 0.18
H -1.00 -0.62 0.87
C 1.41 0.12 2.09
H -3.04 -1.90 0.27
C 3.39 -0.37 1.01
C -0.31 -1.28 -1.08
H 0.72 -1.37 -0.74
H -2.01 0.99 -1.51
H -0.32 -0.88 -2.09
H 0.64 0.04 2.84
H -0.92 -3.16 -0.13
C 1.36 1.03 1.07
C -1.60 0.93 -0.50
H -0.50 2.10 -2.49
N -0.43 1.79 -0.47
C -1.23 -2.52 -0.95
O 1.13 2.96 -1.63
H -2.97 -1.25 -1.38
S 2.76 0.90 0.06
C 2.58 -0.69 2.06
H 0.68 3.03 0.75
H -0.46 1.97 1.60
H 2.81 -1.46 2.78
C 0.10 2.31 -1.59
H -1.39 -3.13 -1.84
C -1.30 -0.52 -0.17
SMILES: O=CN(Cc1cccs1)CC1CCC1